# Deprotonation enthalpies, calculated (gas phase, 298.15 K, machine-learned potential, ±0.4 kcal/mol)

## NC(=O)COC=CO

| ion formed | atom | deprotonation enthalpy (kcal/mol) |
| --- | --- | --- |
| NC(=O)COC=C[O-] | O | 338.0 |
| [NH-]C(=O)COC=CO | N | 343.4 |
| NC(=O)[CH-]OC=CO | C | 360.9 |

## NC=COCCCl

| ion formed | atom | deprotonation enthalpy (kcal/mol) |
| --- | --- | --- |
| [NH-]C=COCCCl | N | 368.2 |